Bonds broken and formed (calculated, gas phase, 298.15 K, bond dissociation enthalpies in kcal/mol, machine-learned potential, ±0.5 kcal/mol):

CSC1CCC1=O + hydrogen fluoride (F) → O=C1CCC1F + methanethiol (CS): ΔH 13.8 kcal/mol
  broken: C-S in CSC1CCC1=O 67.2, F-H in hydrogen fluoride (F) 136.3
  formed: C-F in O=C1CCC1F 103.6, S-H in methanethiol (CS) 86.1

O=C(O)OCCF + hydrogen ([H][H]) → OCCF + formic acid (O=CO): ΔH 0.5 kcal/mol
  broken: O-C in O=C(O)OCCF 102.0, H-H in hydrogen ([H][H]) 104.1
  formed: O-H in OCCF 107.2, C-H in formic acid (O=CO) 98.4

NCc1ccc(Cl)cn1 + chlorine (ClCl) → NCc1cc(Cl)c(Cl)cn1 + hydrogen chloride (Cl): ΔH -27.7 kcal/mol
  broken: C-H in NCc1ccc(Cl)cn1 113.5, Cl-Cl in chlorine (ClCl) 57.8
  formed: C-Cl in NCc1cc(Cl)c(Cl)cn1 96.0, H-Cl in hydrogen chloride (Cl) 103.0